## Heats of reaction (calculated, gas phase, 298.15 K, ±0.6 kcal/mol)

reaction,type,heat of reaction (kcal/mol),Gibbs energy of reaction (kcal/mol)
NC(=O)CS(=O)(=O)O + C (methane) = CCS(=O)(=O)O + NC=O (formamide),exchange of groups with methane,8.8,5.6
NC(=O)CS(=O)(=O)O + ClCl (chlorine) = NC(=O)C(Cl)S(=O)(=O)O + Cl (hydrogen chloride),chlorination of a saturated carbon,-22.9,-22.0
NC(=O)CS(=O)(=O)O + O (water) = N (ammonia) + O=C(O)CS(=O)(=O)O,hydrolysis of the C(=O)-N bond,4.1,4.1
NC(=O)CS(=O)(=O)O + C (methane) = CC(N)=O (acetamide) + CS(=O)(=O)O,exchange of groups with methane,3.9,-0.3
NCS(=O)(=O)O + ClCl (chlorine) = NC(Cl)S(=O)(=O)O + Cl (hydrogen chloride),chlorination of a saturated carbon,-27.4,-26.6